## Acidities of CCCC=CC(=O)CN(C)C, computed (gas phase, 298.15 K, ±2 kJ/mol)

ion formed	atom	deprotonation enthalpy (kJ/mol)
CCCC=CC(=O)[CH-]N(C)C	C	1510